**Calculated bond dissociation enthalpies (isolated molecules, 298.15 K, machine-learned potential, ±0.5 kcal/mol)**

CC(=O)Nc1sccc1C=NO:

bond,radicals formed,bond dissociation enthalpy (kcal/mol)
C-C,CC(=O)Nc1[c]ccs1 + [CH]=NO,120.8
C-H,CC(=O)Nc1s[c]cc1C=NO + [H],118.0
C-N,CC([NH])=O + ON=Cc1[c]scc1,117.9
C-H,CC(=O)Nc1sc[c]c1C=NO + [H],115.5
C-H,CC(=O)Nc1sccc1[C]=NO + [H],105.4
C-H,[CH2]C(=O)Nc1sccc1C=NO + [H],97.5
C-C,[CH3] + O=[C]Nc1sccc1C=NO,90.7
N-H,CC(=O)[N]c1sccc1C=NO + [H],88.3
O-H,CC(=O)Nc1sccc1C=N[O] + [H],87.5
C-N,C[C]=O + [NH]c1sccc1C=NO,77.5
N-O,CC(=O)Nc1sccc1C=[N] + [OH],63.0

NCCNc1cccc([N+](=O)[O-])c1:

bond,radicals formed,bond dissociation enthalpy (kcal/mol)
C-H,NCCNc1cc[c]c([N+](=O)[O-])c1 + [H],116.4
C-H,NCCNc1[c]c([N+](=O)[O-])ccc1 + [H],115.4
C-H,NCCNc1[c]ccc([N+](=O)[O-])c1 + [H],113.5
C-H,NCCNc1c[c]cc([N+](=O)[O-])c1 + [H],113.0
C-N,[NH]CCN + O=[N+]([O-])c1c[c]ccc1,103.5
N-H,[NH]CCNc1cccc([N+](=O)[O-])c1 + [H],100.6
C-H,N[CH]CNc1cccc([N+](=O)[O-])c1 + [H],93.4
N-H,NCC[N]c1cccc([N+](=O)[O-])c1 + [H],91.3
C-H,NC[CH]Nc1cccc([N+](=O)[O-])c1 + [H],90.7
C-N,[NH2] + [CH2]CNc1cccc([N+](=O)[O-])c1,88.4
C-N,[CH2]CN + [NH]c1cccc([N+](=O)[O-])c1,78.4
C-C,[CH2]N + [CH2]Nc1cccc([N+](=O)[O-])c1,76.6
C-N,NCCNc1c[c]ccc1 + O=[N+][O-],74.7

CC(C)c1cccc(OCCl)c1:

bond,radicals formed,bond dissociation enthalpy (kcal/mol)
C-H,CC(C)c1cc[c]c(OCCl)c1 + [H],113.3
C-H,CC(C)c1[c]ccc(OCCl)c1 + [H],113.3
C-H,CC(C)c1c[c]cc(OCCl)c1 + [H],112.7
C-H,CC(C)c1[c]c(OCCl)ccc1 + [H],112.1
C-H,[CH2]C(C)c1cccc(OCCl)c1 + [H],101.6
C-C,C[CH]C + ClCOc1c[c]ccc1,101.2
C-O,CC(C)c1c[c]ccc1 + [O]CCl,100.2
C-H,CC(C)c1cccc(O[CH]Cl)c1 + [H],96.7
C-H,C[C](C)c1cccc(OCCl)c1 + [H],86.9
C-Cl,[CH2]Oc1cccc(C(C)C)c1 + [Cl],82.8
C-C,[CH3] + C[CH]c1cccc(OCCl)c1,76.5
C-O,CC(C)c1cccc([O])c1 + [CH2]Cl,65.5

CSCOC(=O)NCBr:

bond,radicals formed,bond dissociation enthalpy (kcal/mol)
N-H,CSCOC(=O)[N]CBr + [H],110.1
C-N,CSCO[C]=O + [NH]CBr,102.0
C-O,CSC[O] + O=[C]NCBr,98.7
C-H,CSCOC(=O)N[CH]Br + [H],97.6
C-N,CSCOC([NH])=O + [CH2]Br,96.8
C-H,CS[CH]OC(=O)NCBr + [H],95.3
C-H,[CH2]SCOC(=O)NCBr + [H],94.8
C-O,[CH2]SC + [O]C(=O)NCBr,83.0
C-S,[CH3] + O=C(NCBr)OC[S],73.8
C-S,C[S] + [CH2]OC(=O)NCBr,72.6
C-Br,[CH2]NC(=O)OCSC + [Br],65.3

CC(=O)CC=CCCl:

bond,radicals formed,bond dissociation enthalpy (kcal/mol)
C-H,CC(=O)C[C]=CCCl + [H],109.1
C-H,CC(=O)CC=[C]CCl + [H],109.1
C-C,[CH]=CCC(C)=O + [CH2]Cl,99.6
C-H,[CH2]C(=O)CC=CCCl + [H],96.4
C-C,[CH2]C(C)=O + [CH]=CCCl,95.8
C-C,[CH3] + O=[C]CC=CCCl,84.7
C-H,CC(=O)CC=C[CH]Cl + [H],84.4
C-H,CC(=O)[CH]C=CCCl + [H],80.6
C-Cl,[CH2]C=CCC(C)=O + [Cl],69.9
C-C,C[C]=O + [CH2]C=CCCl,68.3

COP(=O)(CCCc1ccccc1)OC:

bond,radicals formed,bond dissociation enthalpy (kcal/mol)
C-H,COP(=O)(CCCc1cc[c]cc1)OC + [H],112.7
C-H,COP(=O)(CCCc1c[c]ccc1)OC + [H],112.3
C-H,COP(=O)(CCCc1[c]cccc1)OC + [H],112.2
O-P,C[O] + CO[P](=O)CCCc1ccccc1,109.7
C-C,[CH2]CCP(=O)(OC)OC + [c]1ccccc1,104.7
C-H,[CH2]OP(=O)(CCCc1ccccc1)OC + [H],99.7
C-H,COP(=O)([CH]CCc1ccccc1)OC + [H],98.8
C-H,COP(=O)(C[CH]Cc1ccccc1)OC + [H],98.0
C-P,CO[P](=O)OC + [CH2]CCc1ccccc1,93.4
C-C,[CH2]P(=O)(OC)OC + [CH2]Cc1ccccc1,92.0
C-O,[CH3] + COP([O])(=O)CCCc1ccccc1,91.0
C-H,COP(=O)(CC[CH]c1ccccc1)OC + [H],89.3
C-C,[CH2]CP(=O)(OC)OC + [CH2]c1ccccc1,78.5